Calculated binding of pairs of molecules (isolated molecules, best geometry found, against the relaxed molecules far apart, machine-learned potential, ±0.4 kJ/mol)

pair: energy gained on contact (kJ/mol)
C=CC(=O)CS with N-methylacetamide (CNC(C)=O): 34